## Effects of one substituent, calculated (gas phase, 298.15 K, machine-learned potential, ±2 kJ/mol)

### Bond dissociation enthalpy

substituent      molecule                         product                                   bond dissociation enthalpy (kJ/mol)
hydroxymethyl    COC(=O)c1cccc(CCCO)c1            COC(=O)c1cccc([CH]CCO)c1 + [H]            368.1
nitro            COC(=O)c1cccc(CC[N+](=O)[O-])c1  COC(=O)c1cccc([CH]C[N+](=O)[O-])c1 + [H]  375.8
acetyl           COC(=O)c1cccc(CCC(C)=O)c1        COC(=O)c1cccc([CH]CC(C)=O)c1 + [H]        372.1
cyclopropyl      COC(=O)c1cccc(CCC2CC2)c1         COC(=O)c1cccc([CH]CC2CC2)c1 + [H]         371.8
dimethylamino    COC(=O)c1cccc(CCN(C)C)c1         COC(=O)c1cccc([CH]CN(C)C)c1 + [H]         368.5
methoxy          COCCc1cccc(C(=O)OC)c1            COC[CH]c1cccc(C(=O)OC)c1 + [H]            377.9
ethynyl          C#CCCc1cccc(C(=O)OC)c1           C#CC[CH]c1cccc(C(=O)OC)c1 + [H]           373.8
bromo            COC(=O)c1cccc(CCBr)c1            COC(=O)c1cccc([CH]CBr)c1 + [H]            364.5
cyano            COC(=O)c1cccc(CCC#N)c1           COC(=O)c1cccc([CH]CC#N)c1 + [H]           377.8
methylsulfonyl   COC(=O)c1cccc(CCS(C)(=O)=O)c1    COC(=O)c1cccc([CH]CS(C)(=O)=O)c1 + [H]    368.0
hydroxy          COC(=O)c1cccc(CCO)c1             COC(=O)c1cccc([CH]CO)c1 + [H]             378.4
amino            COC(=O)c1cccc(CCN)c1             COC(=O)c1cccc([CH]CN)c1 + [H]             375.2
aminomethyl      COC(=O)c1cccc(CCCN)c1            COC(=O)c1cccc([CH]CCN)c1 + [H]            370.7
trifluoromethyl  COC(=O)c1cccc(CCC(F)(F)F)c1      COC(=O)c1cccc([CH]CC(F)(F)F)c1 + [H]      373.7
ethyl            CCCCc1cccc(C(=O)OC)c1            CCC[CH]c1cccc(C(=O)OC)c1 + [H]            368.9
formyl           COC(=O)c1cccc(CCC=O)c1           COC(=O)c1cccc([CH]CC=O)c1 + [H]           374.0
tert-butyl       COC(=O)c1cccc(CCC(C)(C)C)c1      COC(=O)c1cccc([CH]CC(C)(C)C)c1 + [H]      364.0
fluoro           COC(=O)c1cccc(CCF)c1             COC(=O)c1cccc([CH]CF)c1 + [H]             377.7
methyl           CCCc1cccc(C(=O)OC)c1             CC[CH]c1cccc(C(=O)OC)c1 + [H]             369.4
methylthio       COC(=O)c1cccc(CCSC)c1            COC(=O)c1cccc([CH]CSC)c1 + [H]            365.4

substituent     molecule                            product                                     bond dissociation enthalpy (kJ/mol)
vinyl           C=CCNS(=O)(=O)c1cccc(C=C)c1         C=CCNS(=O)(=O)c1cc[c]c(C=C)c1 + [H]         471.4
bromo           C=Cc1cccc(S(=O)(=O)NCBr)c1          C=Cc1[c]ccc(S(=O)(=O)NCBr)c1 + [H]          474.3
methoxy         C=Cc1cccc(S(=O)(=O)NCOC)c1          C=Cc1[c]ccc(S(=O)(=O)NCOC)c1 + [H]          473.4
ethyl           C=Cc1cccc(S(=O)(=O)NCCC)c1          C=Cc1[c]ccc(S(=O)(=O)NCCC)c1 + [H]          470.8
acetamido       C=Cc1cccc(S(=O)(=O)NCNC(C)=O)c1     C=Cc1[c]ccc(S(=O)(=O)NCNC(C)=O)c1 + [H]     470.7
mercapto        C=Cc1cccc(S(=O)(=O)NCS)c1           C=Cc1[c]ccc(S(=O)(=O)NCS)c1 + [H]           471.1
fluoro          C=Cc1cccc(S(=O)(=O)NCF)c1           C=Cc1[c]ccc(S(=O)(=O)NCF)c1 + [H]           474.0
methylthio      C=Cc1cccc(S(=O)(=O)NCSC)c1          C=Cc1[c]ccc(S(=O)(=O)NCSC)c1 + [H]          474.2
cyano           C=Cc1cccc(S(=O)(=O)NCC#N)c1         C=Cc1[c]ccc(S(=O)(=O)NCC#N)c1 + [H]         471.6
chloro          C=Cc1cccc(S(=O)(=O)NCCl)c1          C=Cc1[c]ccc(S(=O)(=O)NCCl)c1 + [H]          474.2
ethynyl         C#CCNS(=O)(=O)c1cccc(C=C)c1         C#CCNS(=O)(=O)c1cc[c]c(C=C)c1 + [H]         470.4
cyclopropyl     C=Cc1cccc(S(=O)(=O)NCC2CC2)c1       C=Cc1[c]ccc(S(=O)(=O)NCC2CC2)c1 + [H]       470.7
hydroxymethyl   C=Cc1cccc(S(=O)(=O)NCCO)c1          C=Cc1[c]ccc(S(=O)(=O)NCCO)c1 + [H]          474.0
carbamoyl       C=Cc1cccc(S(=O)(=O)NCC(N)=O)c1      C=Cc1[c]ccc(S(=O)(=O)NCC(N)=O)c1 + [H]      473.5
H               C=Cc1cccc(S(=O)(=O)NC)c1            C=Cc1[c]ccc(S(=O)(=O)NC)c1 + [H]            474.0
methyl          C=Cc1cccc(S(=O)(=O)NCC)c1           C=Cc1[c]ccc(S(=O)(=O)NCC)c1 + [H]           474.0
carboxy         C=Cc1cccc(S(=O)(=O)NCC(=O)O)c1      C=Cc1[c]ccc(S(=O)(=O)NCC(=O)O)c1 + [H]      470.7
methylsulfonyl  C=Cc1cccc(S(=O)(=O)NCS(C)(=O)=O)c1  C=Cc1[c]ccc(S(=O)(=O)NCS(C)(=O)=O)c1 + [H]  474.7
acetoxy         C=Cc1cccc(S(=O)(=O)NCOC(C)=O)c1     C=Cc1[c]ccc(S(=O)(=O)NCOC(C)=O)c1 + [H]     470.6
isopropyl       C=Cc1cccc(S(=O)(=O)NCC(C)C)c1       C=Cc1[c]ccc(S(=O)(=O)NCC(C)C)c1 + [H]       471.1

### Deprotonation enthalpy

substituent      molecule                         product                          deprotonation enthalpy (kJ/mol)
cyclopropyl      Fc1cc2cccc(C3CC3)c2[nH]1         Fc1cc2cccc(C3CC3)c2[n-]1         1413.1
phenyl           Fc1cc2cccc(-c3ccccc3)c2[nH]1     Fc1cc2cccc(-c3ccccc3)c2[n-]1     1405.3
fluoro           Fc1cc2cccc(F)c2[nH]1             Fc1cc2cccc(F)c2[n-]1             1403.3
isopropyl        CC(C)c1cccc2cc(F)[nH]c12         CC(C)c1cccc2cc(F)[n-]c12         1408.2
ethyl            CCc1cccc2cc(F)[nH]c12            CCc1cccc2cc(F)[n-]c12            1413.2
methylthio       CSc1cccc2cc(F)[nH]c12            CSc1cccc2cc(F)[n-]c12            1403.9
cyano            N#Cc1cccc2cc(F)[nH]c12           N#Cc1cccc2cc(F)[n-]c12           1374.7
methoxy          COc1cccc2cc(F)[nH]c12            COc1cccc2cc(F)[n-]c12            1419.8
H                Fc1cc2ccccc2[nH]1                Fc1cc2ccccc2[n-]1                1417.2
vinyl            C=Cc1cccc2cc(F)[nH]c12           C=Cc1cccc2cc(F)[n-]c12           1403.2
acetoxy          CC(=O)Oc1cccc2cc(F)[nH]c12       CC(=O)Oc1cccc2cc(F)[n-]c12       1393.0
acetyl           CC(=O)c1cccc2cc(F)[nH]c12        CC(=O)c1cccc2cc(F)[n-]c12        1405.5
bromo            Fc1cc2cccc(Br)c2[nH]1            Fc1cc2cccc(Br)c2[n-]1            1398.7
carboxy          O=C(O)c1cccc2cc(F)[nH]c12        O=C(O)c1cccc2cc(F)[n-]c12        1361.1
acetamido        CC(=O)Nc1cccc2cc(F)[nH]c12       CC(=O)Nc1cccc2cc(F)[n-]c12       1391.4
formyl           O=Cc1cccc2cc(F)[nH]c12           O=Cc1cccc2cc(F)[n-]c12           1400.3
carbamoyl        NC(=O)c1cccc2cc(F)[nH]c12        NC(=O)c1cccc2cc(F)[n-]c12        1377.2
mercapto         Fc1cc2cccc(S)c2[nH]1             Fc1cc2cccc(S)c2[n-]1             1392.2
nitro            O=[N+]([O-])c1cccc2cc(F)[nH]c12  O=[N+]([O-])c1cccc2cc(F)[n-]c12  1395.8
methoxycarbonyl  COC(=O)c1cccc2cc(F)[nH]c12       COC(=O)c1cccc2cc(F)[n-]c12       1426.0